Reaction enthalpies from bond strengths (calculated, gas phase, 298.15 K, bond dissociation enthalpies in kJ/mol, from a machine-learned potential, ±2 kJ/mol)

CN(C)C=CC(O)F + O → OO + CN(C)C=CCF; broken O-C in CN(C)C=CC(O)F 371.9, O-H in O 496.4; formed O-O in OO 209.5, C-H in CN(C)C=CCF 354.2; ΔH 868.3 - 563.7 = 304.6 kJ/mol

COC(O)C=CCN + [H][H] → C + NCC=CC(O)O; broken C-O in COC(O)C=CCN 348.8, H-H in [H][H] 435.4; formed C-H in C 438.0, O-H in NCC=CC(O)O 439.9; ΔH 784.2 - 877.9 = -93.7 kJ/mol